Enthalpies of isomers (computed, isolated molecules, 298.15 K)

C11H23N (±0.9 kJ/mol):

isomer,relative enthalpy (kJ/mol)
CC(C)CN(C)/C=C\C(C)(C)C,25
CC(C)CN(C)/C=C/C(C)(C)C,0

C10H11F3O (±1 kJ/mol):

isomer,relative enthalpy (kJ/mol)
C#CC/C=C\CO[C@@H](C=C)C(F)(F)F,8
C#CC/C=C/CO[C@@H](C=C)C(F)(F)F,0

C7H10O4S (±0.9 kJ/mol):

isomer,relative enthalpy (kJ/mol)
C=C/C(O)=C\C(=O)CS(C)(=O)=O,39
C=C/C(O)=C/C(=O)CS(C)(=O)=O,0

C13H22O3S (±3 kJ/mol):

isomer,relative enthalpy (kJ/mol)
O=C(O[C@@H]1CCC[C@H](O)SC1)C1CCCCC1,0
CC(=O)[C@@H]1CCC[C@@]2(O)SCC[C@H](CCO)[C@@H]12,22
C1C[C@@H](C[C@H]2CCOCO2)C[C@@H]2OCS[C@@H]2C1,132
O[C@@H]([C@@H]1CCCCO1)[C@]12CCOC[C@H]1SCC2,100

C7H12N2 (±0.8 kJ/mol):

isomer,relative enthalpy (kJ/mol)
CC(C)C/N=C\CC#N,15
CC(C)C/N=C/CC#N,0

C9H12Si (±0.8 kJ/mol):

isomer,relative enthalpy (kJ/mol)
[SiH3]C/C=C\c1ccccc1,6
[SiH3]C/C=C/c1ccccc1,0